Electron affinities of radicals, calculated (gas phase, 298.15 K, ±0.6 kcal/mol)

{"radical": "[O]C(=O)COC(=O)c1cccc(C(F)(F)F)c1", "anion": "O=C([O-])COC(=O)c1cccc(C(F)(F)F)c1", "electron_affinity_kcal_per_mol": 93.7}
{"radical": "O=C(O)[CH]OC(=O)c1cccc(C(F)(F)F)c1", "anion": "O=C(O)[CH-]OC(=O)c1cccc(C(F)(F)F)c1", "electron_affinity_kcal_per_mol": 51.1}
{"radical": "[O]C(=O)COC(=O)c1cccc(C2CC2)c1", "anion": "O=C([O-])COC(=O)c1cccc(C2CC2)c1", "electron_affinity_kcal_per_mol": 90.1}
{"radical": "O=C(O)[CH]OC(=O)c1cccc(C2CC2)c1", "anion": "O=C(O)[CH-]OC(=O)c1cccc(C2CC2)c1", "electron_affinity_kcal_per_mol": 45.1}
{"radical": "[O]C(=O)COC(=O)c1cccc(Cl)c1", "anion": "O=C([O-])COC(=O)c1cccc(Cl)c1", "electron_affinity_kcal_per_mol": 92.0}
{"radical": "O=C(O)[CH]OC(=O)c1cccc(Cl)c1", "anion": "O=C(O)[CH-]OC(=O)c1cccc(Cl)c1", "electron_affinity_kcal_per_mol": 50.0}
{"radical": "[O]C(=O)COC(=O)c1cccc(F)c1", "anion": "O=C([O-])COC(=O)c1cccc(F)c1", "electron_affinity_kcal_per_mol": 91.2}
{"radical": "O=C(O)[CH]OC(=O)c1cccc(F)c1", "anion": "O=C(O)[CH-]OC(=O)c1cccc(F)c1", "electron_affinity_kcal_per_mol": 49.0}
{"radical": "[O]C(=O)COC(=O)c1cccc([N+](=O)[O-])c1", "anion": "O=C([O-])COC(=O)c1cccc([N+](=O)[O-])c1", "electron_affinity_kcal_per_mol": 96.0}
{"radical": "O=C(O)[CH]OC(=O)c1cccc([N+](=O)[O-])c1", "anion": "O=C(O)[CH-]OC(=O)c1cccc([N+](=O)[O-])c1", "electron_affinity_kcal_per_mol": 53.4}
{"radical": "[O]C(=O)COC(=O)c1ccccc1", "anion": "O=C([O-])COC(=O)c1ccccc1", "electron_affinity_kcal_per_mol": 89.1}
{"radical": "O=C(O)[CH]OC(=O)c1ccccc1", "anion": "O=C(O)[CH-]OC(=O)c1ccccc1", "electron_affinity_kcal_per_mol": 46.6}